**Computed conformers (gas phase, atoms numbered as in the SMILES, hydrogens last, from a machine-learned potential, ±0.1 kcal/mol)**

C[C@H](CCCl)OC(=O)CCl:

conformer	shape	energy above the lowest (kcal/mol)
1	C1-C2-C3-C4 -180°; C2-C3-C4-Cl5 -65°; C1-C2-O6-C7 -84°; C2-O6-C7-O8 3°; O6-C7-C9-Cl10 54°	0.00
2	C1-C2-C3-C4 -179°; C2-C3-C4-Cl5 -63°; C1-C2-O6-C7 -80°; C2-O6-C7-O8 0°; O6-C7-C9-Cl10 -177°	0.49
3	C1-C2-C3-C4 177°; C2-C3-C4-Cl5 -177°; C1-C2-O6-C7 -82°; C2-O6-C7-O8 -2°; O6-C7-C9-Cl10 176°	1.13
4	C1-C2-C3-C4 177°; C2-C3-C4-Cl5 -178°; C1-C2-O6-C7 -140°; C2-O6-C7-O8 -2°; O6-C7-C9-Cl10 179°	1.37
5	C1-C2-C3-C4 61°; C2-C3-C4-Cl5 61°; C1-C2-O6-C7 -79°; C2-O6-C7-O8 -3°; O6-C7-C9-Cl10 -67°	1.45

C[C@H](CCF)OC(=O)CCC(=O)O:

conformer	shape	energy above the lowest (kcal/mol)
1	C1-C2-C3-C4 176°; C2-C3-C4-F5 -178°; C1-C2-O6-C7 -141°; C2-O6-C7-O8 -3°; O6-C7-C9-C10 -163°	0.00
2	C1-C2-C3-C4 65°; C2-C3-C4-F5 174°; C1-C2-O6-C7 -82°; C2-O6-C7-O8 -2°; O6-C7-C9-C10 -164°	0.79
3	C1-C2-C3-C4 68°; C2-C3-C4-F5 177°; C1-C2-O6-C7 -154°; C2-O6-C7-O8 0°; O6-C7-C9-C10 -163°	0.91
4	C1-C2-C3-C4 -57°; C2-C3-C4-F5 -174°; C1-C2-O6-C7 -153°; C2-O6-C7-O8 -1°; O6-C7-C9-C10 -163°	0.92
5	C1-C2-C3-C4 73°; C2-C3-C4-F5 -71°; C1-C2-O6-C7 -156°; C2-O6-C7-O8 0°; O6-C7-C9-C10 -180°	1.01

C[C@H](CCF)OC(=O)COc1ccccc1:

conformer	shape	energy above the lowest (kcal/mol)
1	C1-C2-C3-C4 178°; C2-C3-C4-F5 -175°; C1-C2-O6-C7 -83°; C2-O6-C7-O8 4°; O6-C7-C9-O10 24°	0.00
2	C1-C2-C3-C4 -58°; C2-C3-C4-F5 77°; C1-C2-O6-C7 -76°; C2-O6-C7-O8 -6°; O6-C7-C9-O10 -16°	1.25
3	C1-C2-C3-C4 178°; C2-C3-C4-F5 -62°; C1-C2-O6-C7 -81°; C2-O6-C7-O8 0°; O6-C7-C9-O10 176°	1.38
4	C1-C2-C3-C4 -58°; C2-C3-C4-F5 -175°; C1-C2-O6-C7 -74°; C2-O6-C7-O8 -4°; O6-C7-C9-O10 -14°	1.61
5	C1-C2-C3-C4 64°; C2-C3-C4-F5 173°; C1-C2-O6-C7 -82°; C2-O6-C7-O8 -5°; O6-C7-C9-O10 -27°	2.48